## Bond lengths and angles (computed, gas phase, atoms numbered as in the SMILES, hydrogens last)

### OCCNC(=S)NS

bond,length (Å)
O1-C2,1.409
C2-C3,1.521
C3-N4,1.449
N4-C5,1.334
C5=S6,1.671
C5-N7,1.374
N7-S8,1.682
O1-H9,0.966
C2-H10,1.091
C2-H11,1.095
C3-H12,1.088
C3-H13,1.090
N4-H14,1.009
N7-H15,1.006
S8-H16,1.346

angle,value (degrees)
O1-C2-C3,113.2
C2-C3-N4,112.8
C3-N4-C5,123.7
N4-C5-S6,125.6
N4-C5-N7,116.0
S6-C5-N7,118.4
C5-N7-S8,126.3

### OCNC(=S)NB(O)O

bond,length (Å)
O1-C2,1.397
C2-N3,1.449
N3-C4,1.350
C4=S5,1.677
C4-N6,1.359
N6-B7,1.458
B7-O8,1.344
B7-O9,1.364
O1-H10,0.965
C2-H11,1.086
C2-H12,1.088
N3-H13,1.006
N6-H14,1.009
O8-H15,0.974
O9-H16,0.958

angle,value (degrees)
O1-C2-N3,113.4
C2-N3-C4,122.2
N3-C4-S5,121.1
N3-C4-N6,115.0
S5-C4-N6,124.0
C4-N6-B7,129.7
N6-B7-O8,124.8
N6-B7-O9,113.2
O8-B7-O9,122.0

### OCNC(=S)NC1CC1

bond,length (Å)
O1-C2,1.399
C2-N3,1.448
N3-C4,1.350
C4=S5,1.673
C4-N6,1.354
N6-C7,1.426
C7-C8,1.510
C8-C9,1.502
C9-C7,1.495
O1-H10,0.966
C2-H11,1.086
C2-H12,1.089
N3-H13,1.007
N6-H14,1.005
C7-H15,1.083
C8-H16,1.079
C8-H17,1.079
C9-H18,1.079
C9-H19,1.078

angle,value (degrees)
O1-C2-N3,113.4
C2-N3-C4,121.0
N3-C4-S5,123.3
N3-C4-N6,115.7
S5-C4-N6,121.0
C4-N6-C7,124.5
N6-C7-C8,118.3
N6-C7-C9,116.9
C8-C7-C9,60.0
C7-C8-C9,59.5
C8-C9-C7,60.5

### OCNC(=S)NC1CCC1

bond,length (Å)
O1-C2,1.398
C2-N3,1.449
N3-C4,1.356
C4=S5,1.674
C4-N6,1.347
N6-C7,1.439
C7-C8,1.551
C8-C9,1.544
C9-C10,1.545
C10-C7,1.535
O1-H11,0.967
C2-H12,1.086
C2-H13,1.088
N3-H14,1.006
N6-H15,1.005
C7-H16,1.093
C8-H17,1.089
C8-H18,1.089
C9-H19,1.088
C9-H20,1.086
C10-H21,1.086
C10-H22,1.090

angle,value (degrees)
O1-C2-N3,113.5
C2-N3-C4,120.7
N3-C4-S5,123.1
N3-C4-N6,115.5
S5-C4-N6,121.3
C4-N6-C7,125.6
N6-C7-C8,120.2
N6-C7-C10,116.1
C8-C7-C10,88.4
C7-C8-C9,87.5
C8-C9-C10,88.3
C9-C10-C7,88.1